Conformers (calculated, isolated molecules, atoms numbered as in the SMILES, hydrogens last, ±0.1 kcal/mol)

C#C[C@H]1CCC=C[C@@H]1CN

conformer	shape	relative energy (kcal/mol)
1	C7-C8-C9-N10 -62°; C8-C9-N10-H22 -176°	0.00
2	C7-C8-C9-N10 -61°; C8-C9-N10-H22 49°	0.37
3	C7-C8-C9-N10 65°; C8-C9-N10-H22 71°	0.45
4	C7-C8-C9-N10 172°; C8-C9-N10-H22 -69°	0.91
5	C7-C8-C9-N10 65°; C8-C9-N10-H22 -61°	0.93

C#C[C@H]1CCC=C[C@H]1Oc1ccccc1

conformer	shape	relative energy (kcal/mol)
1	C7-C8-O9-C10 -79°; C8-O9-C10-C11 -178°	0.00
2	C7-C8-O9-C10 -76°; C8-O9-C10-C11 -2°	0.02
3	C7-C8-O9-C10 -75°; C8-O9-C10-C11 -3°	0.10
4	C7-C8-O9-C10 -165°; C8-O9-C10-C11 -172°	0.13
5	C7-C8-O9-C10 -89°; C8-O9-C10-C11 121°	1.25

C#C[C@H]1CCC=C[C@H]1SC

conformer	shape	relative energy (kcal/mol)
1	C7-C8-S9-C10 -144°	0.00
2	C7-C8-S9-C10 -178°	1.36
3	C7-C8-S9-C10 50°	1.40
4	C7-C8-S9-C10 53°	1.54
5	C7-C8-S9-C10 -78°	1.55

C#C[C@H]1CCC=C[C@@H]1SC

conformer	shape	relative energy (kcal/mol)
1	C7-C8-S9-C10 159°	0.00
2	C7-C8-S9-C10 -61°	0.84
3	C7-C8-S9-C10 -50°	1.34
4	C7-C8-S9-C10 149°	1.41
5	C7-C8-S9-C10 56°	1.59

C#C[C@H]1CCC=C[C@H]1c1ccc(OC)cc1

conformer	shape	relative energy (kcal/mol)
1	C7-C8-C9-C10 -146°; C11-C12-O13-C14 -178°	0.00
2	C7-C8-C9-C10 -145°; C11-C12-O13-C14 1°	0.06
3	C7-C8-C9-C10 -143°; C11-C12-O13-C14 -180°	0.30
4	C7-C8-C9-C10 -142°; C11-C12-O13-C14 0°	0.32

C#C[C@H]1CCC=C[C@@H]1c1ccc(OC)cc1

conformer	shape	relative energy (kcal/mol)
1	C7-C8-C9-C10 -46°; C11-C12-O13-C14 180°	0.00
2	C7-C8-C9-C10 -44°; C11-C12-O13-C14 -1°	0.09
3	C7-C8-C9-C10 154°; C11-C12-O13-C14 180°	0.31
4	C7-C8-C9-C10 -31°; C11-C12-O13-C14 180°	0.45